Distorted molecules: calculated positions (Å) and forces (eV/Å, ±0.009); atoms in the order of the SMILES, hydrogens last

O=C(O)Cc1cc(-c2ccc(Cl)cc2)no1

Energy above the relaxed shape: 6.42 eV

Positions:
O1 -1.28 -0.89 -3.65
C2 -1.90 -1.63 -3.14
O3 -2.78 -2.45 -4.06
C4 -2.29 -2.15 -1.74
C5 -1.40 -1.39 -0.68
C6 -0.46 -0.55 -0.81
C7 -0.09 -0.24 0.60
C8 0.81 0.69 1.30
C9 0.78 0.90 2.66
C10 1.82 1.78 3.10
C11 2.60 2.49 2.43
Cl12 3.75 3.54 3.05
C13 2.65 2.30 0.88
C14 1.81 1.28 0.36
N15 -0.87 -1.02 1.44
O16 -1.50 -1.88 0.57
H17 -2.69 -2.08 -4.71
H18 -3.29 -2.13 -1.52
H19 -2.08 -3.24 -1.58
H20 -0.28 0.15 -1.61
H21 0.15 0.40 3.40
H22 1.63 2.00 4.24
H23 3.23 2.94 0.26
H24 1.65 1.23 -0.57

Forces:
O1 7.34 8.39 -3.60
C2 -9.79 -10.59 2.75
O3 -1.96 -11.05 22.89
C4 4.92 0.75 0.97
C5 -3.89 -5.34 -0.98
C6 3.45 5.24 1.49
C7 -2.44 -1.65 2.43
C8 0.69 -0.66 -3.11
C9 1.55 0.21 -0.96
C10 -6.32 -2.79 7.67
C11 4.01 1.95 -8.42
Cl12 0.85 1.10 0.77
C13 -1.86 -1.81 2.67
C14 0.50 2.93 10.22
N15 2.92 0.89 -2.36
O16 -1.90 0.35 0.03
H17 2.88 11.81 -21.46
H18 -2.53 0.88 0.11
H19 0.35 0.64 -0.79
H20 0.28 -0.56 -0.17
H21 0.15 0.35 -0.81
H22 1.20 -0.36 -2.01
H23 0.50 0.23 -0.13
H24 -0.92 -0.89 -7.19

COC(=O)/C=N\OC(=O)CB(O)O

Energy above the relaxed shape: 0.31 eV

Positions:
C1 0.02 0.69 -3.97
O2 0.01 -0.57 -3.27
C3 -0.09 -0.41 -1.96
O4 -0.19 0.66 -1.40
C5 -0.20 -1.78 -1.37
N6 0.02 -2.14 -0.09
O7 0.36 -1.01 0.67
C8 0.25 -1.26 2.04
O9 -0.09 -2.27 2.51
C10 0.63 -0.01 2.74
B11 -0.33 1.23 2.53
O12 -0.80 2.02 3.58
O13 -0.79 1.61 1.31
H14 0.89 1.27 -3.68
H15 0.14 0.42 -5.05
H16 -0.83 1.25 -3.77
H17 -0.41 -2.63 -2.01
H18 1.65 0.30 2.41
H19 0.75 -0.24 3.80
H20 -0.48 1.71 4.43
H21 -0.45 1.13 0.53

Forces:
C1 1.86 -0.92 -1.44
O2 0.10 0.69 -0.43
C3 -0.79 -0.22 0.76
O4 0.30 -0.57 -0.22
C5 0.87 -1.12 3.15
N6 -0.64 1.24 -3.06
O7 -0.10 -0.32 -0.11
C8 0.67 1.65 -0.79
O9 -0.69 -1.87 0.72
C10 1.10 0.33 0.74
B11 -1.09 1.11 -0.38
O12 0.67 -0.90 -0.49
O13 0.48 -0.33 0.08
H14 -0.01 -0.10 0.12
H15 -0.37 0.23 0.84
H16 -1.37 0.61 0.18
H17 0.06 0.41 0.16
H18 -0.56 -0.10 -0.04
H19 -0.14 -0.10 -0.18
H20 -0.11 0.11 -0.14
H21 -0.24 0.18 0.52

O=[N+]([O-])Cc1ccc(F)cc1

Energy above the relaxed shape: 0.39 eV

Positions:
O1 2.37 -2.17 -0.08
N2 1.37 -2.19 0.61
O3 1.27 -2.35 1.83
C4 0.12 -1.86 -0.18
C5 -0.16 -0.41 -0.14
C6 -0.90 0.18 0.88
C7 -1.11 1.54 0.91
C8 -0.58 2.27 -0.09
F9 -0.82 3.62 -0.14
C10 0.10 1.74 -1.17
C11 0.29 0.34 -1.17
H12 0.25 -2.32 -1.16
H13 -0.68 -2.43 0.38
H14 -1.23 -0.46 1.76
H15 -1.65 2.03 1.69
H16 0.47 2.40 -1.97
H17 0.88 -0.04 -2.00

Forces:
O1 1.14 -0.29 0.35
N2 -1.12 0.54 0.19
O3 0.42 0.02 -1.10
C4 -1.62 -1.97 2.00
C5 -0.46 -0.67 0.24
C6 0.02 -1.91 1.61
C7 -0.71 -0.18 1.42
C8 0.32 2.49 -2.43
F9 0.16 -0.92 0.45
C10 0.26 -0.85 0.01
C11 1.06 2.71 -1.71
H12 0.10 0.41 -0.02
H13 0.81 0.58 -0.74
H14 0.26 0.84 -1.22
H15 -0.11 -0.03 0.17
H16 -0.26 -0.40 0.46
H17 -0.27 -0.38 0.32

N[C@H](CCl)Cc1ccc(Cl)cc1

Energy above the relaxed shape: 0.38 eV

Positions:
N1 2.07 0.67 -0.16
C2 1.20 0.17 -1.25
C3 1.72 0.73 -2.54
Cl4 3.42 0.18 -2.90
C5 -0.22 0.67 -1.08
C6 -0.86 0.10 0.20
C7 -0.88 0.86 1.37
C8 -1.42 0.26 2.54
C9 -1.89 -0.99 2.50
Cl10 -2.49 -1.73 3.99
C11 -1.83 -1.82 1.37
C12 -1.33 -1.22 0.20
H13 1.73 0.27 0.74
H14 2.99 0.41 -0.27
H15 1.24 -0.91 -1.33
H16 1.16 0.43 -3.42
H17 1.83 1.85 -2.53
H18 -0.82 0.38 -1.94
H19 -0.22 1.75 -1.05
H20 -0.50 1.85 1.39
H21 -1.44 0.88 3.48
H22 -2.22 -2.82 1.36
H23 -1.29 -1.85 -0.69

Forces:
N1 -3.50 0.18 1.17
C2 1.43 0.76 0.01
C3 0.85 1.08 -0.87
Cl4 -0.25 -0.09 0.19
C5 -0.75 -0.42 0.95
C6 0.49 0.52 -0.70
C7 -0.96 -2.17 0.41
C8 1.06 3.41 0.17
C9 -0.63 -2.91 0.53
Cl10 0.03 0.26 -0.33
C11 0.32 1.90 -0.68
C12 -0.34 -1.02 0.57
H13 0.48 0.46 -0.89
H14 2.16 -0.79 -0.47
H15 -0.25 -0.51 0.02
H16 -0.16 0.01 0.23
H17 -0.39 -1.04 0.22
H18 -0.02 -0.19 -0.11
H19 0.11 0.24 0.13
H20 0.31 0.87 0.01
H21 -0.08 -0.87 -0.90
H22 -0.02 -0.21 0.16
H23 0.09 0.53 0.20

CC/C=C\Cc1ccc(Cl)cc1

Energy above the relaxed shape: 0.38 eV

Positions:
C1 -0.33 -2.07 2.73
C2 0.11 -0.57 2.82
C3 -0.91 0.33 2.22
C4 -0.73 1.12 1.19
C5 0.54 1.33 0.41
C6 0.40 0.84 -1.04
C7 0.07 -0.53 -1.25
C8 0.00 -0.99 -2.55
C9 0.17 -0.10 -3.62
Cl10 -0.03 -0.69 -5.26
C11 0.48 1.24 -3.43
C12 0.58 1.71 -2.11
H13 -1.33 -2.19 3.26
H14 -0.45 -2.37 1.75
H15 0.32 -2.72 3.27
H16 1.08 -0.52 2.38
H17 0.23 -0.33 3.92
H18 -1.89 0.26 2.65
H19 -1.56 1.70 0.79
H20 1.40 0.80 0.88
H21 0.78 2.38 0.39
H22 -0.03 -1.19 -0.45
H23 -0.25 -2.04 -2.78
H24 0.57 1.88 -4.24
H25 0.80 2.75 -1.94

Forces:
C1 -1.79 1.66 2.66
C2 -0.45 -1.30 1.75
C3 0.14 -0.71 0.53
C4 0.19 1.15 -1.34
C5 0.22 -1.08 -0.22
C6 -0.08 -0.27 0.85
C7 0.88 2.21 -1.57
C8 -0.54 -1.04 -0.79
C9 0.02 0.06 -0.27
Cl10 0.11 0.12 0.55
C11 -0.38 -1.12 1.80
C12 -0.24 -1.15 -0.35
H13 1.02 0.19 -0.76
H14 -0.14 -0.69 -2.01
H15 0.79 -0.41 0.18
H16 0.72 0.44 -0.43
H17 -0.09 -0.13 -1.04
H18 -0.37 0.04 0.20
H19 0.05 -0.20 0.22
H20 -0.55 0.38 -0.30
H21 0.17 0.57 0.02
H22 -0.28 -0.86 1.22
H23 0.27 0.88 0.25
H24 0.21 0.96 -1.30
H25 0.11 0.32 0.13

OC[C@H](C[C@H]1CO1)c1cccs1

Energy above the relaxed shape: 0.51 eV

Positions:
O1 2.16 0.03 -0.76
C2 1.02 -0.65 -1.33
C3 -0.22 -0.42 -0.49
C4 -0.45 1.03 -0.11
C5 -0.45 1.95 -1.39
C6 0.02 3.35 -1.31
O7 0.81 2.33 -1.85
C8 -0.24 -1.22 0.76
C9 -1.21 -2.09 1.18
C10 -0.87 -2.75 2.42
C11 0.35 -2.31 2.93
S12 1.07 -1.19 1.89
H13 2.09 0.92 -1.00
H14 1.24 -1.65 -1.42
H15 0.86 -0.23 -2.33
H16 -1.07 -0.78 -1.11
H17 0.29 1.41 0.56
H18 -1.41 1.13 0.38
H19 -1.18 1.74 -2.16
H20 0.37 3.73 -0.29
H21 -0.35 4.06 -1.95
H22 -2.09 -2.28 0.62
H23 -1.51 -3.44 2.92
H24 0.82 -2.61 3.85

Forces:
O1 -0.02 -2.97 0.53
C2 0.18 3.48 -0.10
C3 -0.88 -0.60 -0.07
C4 -0.79 1.17 -2.52
C5 -0.73 -0.12 2.05
C6 0.47 -0.86 3.84
O7 1.58 -0.46 -1.16
C8 0.18 -0.73 0.55
C9 0.92 -0.36 0.90
C10 0.36 0.89 -0.23
C11 -1.34 -0.54 -0.62
S12 0.41 0.45 -0.22
H13 -0.22 2.30 -0.69
H14 0.60 -2.26 -0.02
H15 -0.04 -0.21 0.10
H16 0.41 0.33 0.43
H17 0.73 0.14 0.52
H18 -0.15 -0.02 0.06
H19 -0.04 -0.28 -0.16
H20 -0.55 -0.50 -1.61
H21 -0.66 1.48 -1.53
H22 -0.48 -0.13 -0.21
H23 -0.06 -0.20 0.12
H24 0.13 -0.01 0.08